Reaction thermochemistry, calculated (isolated molecules, 298.15 K, from a machine-learned potential, ±2 kJ/mol)

reaction: type; ΔH (kJ/mol)
CCCC(F)F + ClCl (chlorine) ⇌ CCCC(F)(F)Cl + Cl (hydrogen chloride): chlorination of a saturated carbon; -128.1
CCCC(F)F + C (methane) ⇌ CC(F)F + CCC (propane): exchange of groups with methane; 9.4